Calculated conformers (gas phase, atoms numbered as in the SMILES, hydrogens last, ±0.4 kJ/mol)

OCC[C@H]1O[C@H](CN[C@H]2CNC[C@@H]2O)[C@@H]2SCNC[C@H]21

conformer	shape	energy above the lowest (kJ/mol)
1	H21-O1-C2-C3 51°; O1-C2-C3-C4 -72°; C2-C3-C4-O5 54°; O5-C6-C7-N8 157°; C6-C7-N8-C9 178°; C6 on C15 equatorial; C4 on C20 equatorial; hydrogen bond O1-H···O5 1.97 Å	0.0
2	H21-O1-C2-C3 49°; O1-C2-C3-C4 -71°; C2-C3-C4-O5 54°; O5-C6-C7-N8 163°; C6-C7-N8-C9 169°; C6 on C15 equatorial; C4 on C20 equatorial; hydrogen bond O1-H···O5 1.95 Å	0.1
3	H21-O1-C2-C3 -174°; O1-C2-C3-C4 -80°; C2-C3-C4-O5 -51°; O5-C6-C7-N8 159°; C6-C7-N8-C9 -72°; C6 on C15 equatorial; C4 on C20 equatorial	0.5
4	H21-O1-C2-C3 50°; O1-C2-C3-C4 -71°; C2-C3-C4-O5 55°; O5-C6-C7-N8 159°; C6-C7-N8-C9 175°; C6 on C15 equatorial; C4 on C20 equatorial; hydrogen bond O1-H···O5 1.97 Å	5.2
5	H21-O1-C2-C3 -178°; O1-C2-C3-C4 -61°; C2-C3-C4-O5 158°; O5-C6-C7-N8 -66°; C6-C7-N8-C9 165°; C6 on C15 equatorial; C4 on C20 equatorial	6.4

OCC[C@H]1OC[C@H]([C@H](O)c2cn[nH]c2)[C@]2(OC(F)(F)F)CCC[C@@H]12

conformer	shape	energy above the lowest (kJ/mol)
1	H25-O1-C2-C3 -74°; O1-C2-C3-C4 47°; C2-C3-C4-O5 41°; C6-C7-C8-O9 167°; C7-C8-O9-H35 -165°; C3 on C4 axial; C8 on C7 axial; O16 on C15 axial; C21 on C15 equatorial; C23 on C24 equatorial	0.0
2	H25-O1-C2-C3 69°; O1-C2-C3-C4 64°; C2-C3-C4-O5 63°; C6-C7-C8-O9 165°; C7-C8-O9-H35 -167°; C3 on C4 axial; C8 on C7 axial; O16 on C15 axial; C21 on C15 equatorial; C23 on C24 equatorial	7.6
3	H25-O1-C2-C3 -59°; O1-C2-C3-C4 -180°; C2-C3-C4-O5 60°; C6-C7-C8-O9 58°; C7-C8-O9-H35 -171°; C3 on C4 axial; C8 on C7 axial; O16 on C15 axial; C21 on C15 equatorial; C23 on C24 equatorial	9.3
4	H25-O1-C2-C3 47°; O1-C2-C3-C4 -76°; C2-C3-C4-O5 57°; C6-C7-C8-O9 171°; C7-C8-O9-H35 -164°; hydrogen bond O1-H···O5 1.98 Å	11.6
5	H25-O1-C2-C3 47°; O1-C2-C3-C4 -75°; C2-C3-C4-O5 56°; C6-C7-C8-O9 176°; C7-C8-O9-H35 -93°; hydrogen bond O1-H···O5 1.97 Å	14.6

OCC[C@H]1OC[C@H]([C@@H](O)c2cn[nH]c2)[C@]2(OC(F)(F)F)CCC[C@@H]12

conformer	shape	energy above the lowest (kJ/mol)
1	H25-O1-C2-C3 174°; O1-C2-C3-C4 174°; C2-C3-C4-O5 54°; C6-C7-C8-O9 -60°; C7-C8-O9-H35 40°; C3 on C4 axial; C8 on C7 axial; O16 on C15 axial; C21 on C15 equatorial; C23 on C24 equatorial; hydrogen bond O9-H···O5 2.01 Å	0.0
2	H25-O1-C2-C3 -75°; O1-C2-C3-C4 48°; C2-C3-C4-O5 41°; C6-C7-C8-O9 47°; C7-C8-O9-H35 162°; C3 on C4 axial; C8 on C7 axial; O16 on C15 axial; C21 on C15 equatorial; C23 on C24 equatorial	5.1
3	H25-O1-C2-C3 48°; O1-C2-C3-C4 -76°; C2-C3-C4-O5 55°; C6-C7-C8-O9 -61°; C7-C8-O9-H35 172°; hydrogen bond O1-H···O5 1.97 Å	7.4
4	H25-O1-C2-C3 176°; O1-C2-C3-C4 173°; C2-C3-C4-O5 55°; C6-C7-C8-O9 162°; C7-C8-O9-H35 -52°; C3 on C4 axial; C8 on C7 axial; O16 on C15 axial; C21 on C15 equatorial; C23 on C24 equatorial	14.2
5	H25-O1-C2-C3 -178°; O1-C2-C3-C4 172°; C2-C3-C4-O5 -54°; C6-C7-C8-O9 -61°; C7-C8-O9-H35 168°	23.8